Conformers of CC(=O)O[C@@H]1C[C@H]1[C@H]1CO1, computed (isolated molecules, atoms numbered as in the SMILES, hydrogens last, machine-learned potential, ±0.1 kcal/mol)

conformer: shape | energy above the lowest (kcal/mol)
- 1: C1-C2-O4-C5 180°; C2-O4-C5-C6 151°; C6-C7-C8-C9 -48° | 0.00
- 2: C1-C2-O4-C5 178°; C2-O4-C5-C6 -93°; C6-C7-C8-C9 -45° | 0.67
- 3: C1-C2-O4-C5 -180°; C2-O4-C5-C6 155°; C6-C7-C8-C9 -170° | 1.27
- 4: C1-C2-O4-C5 179°; C2-O4-C5-C6 -96°; C6-C7-C8-C9 -167° | 1.79